Calculated enthalpies of isomers of C13H9FN2O3 (isolated molecules, 298.15 K, ±3 kJ/mol)

| isomer | relative enthalpy (kJ/mol) |
| --- | --- |
| CCc1nc2c(cnc3cc(F)cc(C(=O)O)c32)o1 | 0.0 |
| O=C(Cc1cnc(C(=O)O)nc1)c1cccc(F)c1 | 58.5 |